Calculated reaction enthalpies from bond strengths (gas phase, 298.15 K, bond dissociation enthalpies in kcal/mol, ±0.5 kcal/mol)

CC(=O)OC(C)Cl + OO → CC(=O)OC(O)Cl + CO; broken C-C in CC(=O)OC(C)Cl 91.9, O-O in OO 50.1; formed C-O in CC(=O)OC(O)Cl 101.5, C-O in CO 91.8; ΔH 142.0 - 193.3 = -51.3 kcal/mol

C=CCOCBr + O → OCBr + C=CCO; broken C-O in C=CCOCBr 87.9, O-H in O 118.6; formed C-O in OCBr 95.0, O-H in C=CCO 105.6; ΔH 206.5 - 200.6 = 5.9 kcal/mol

C#Cc1cocc1C + C → CC + C#Cc1ccoc1; broken C-C in C#Cc1cocc1C 112.5, C-H in C 104.7; formed C-C in CC 90.0, C-H in C#Cc1ccoc1 121.0; ΔH 217.2 - 211.0 = 6.2 kcal/mol